## Electron affinities of radicals, calculated (isolated molecules, 298.15 K, from a machine-learned potential, ±2 kJ/mol)

radical: anion, electron affinity (kJ/mol)
C=CC(OC(=O)[CH]C(C)C)C(C)C: C=CC(OC(=O)[CH-]C(C)C)C(C)C, 174
C=CC(OC(=O)[CH]C(C)(C)C)c1ccc(F)cc1: C=CC(OC(=O)[CH-]C(C)(C)C)c1ccc(F)cc1, 193
C=CC(OC(=O)[CH]C)C(F)(F)F: C=CC(OC(=O)[CH-]C)C(F)(F)F, 195
[CH2]C(=O)CC(=O)OC(C=C)C1CCC1: C=CC(OC(=O)CC([CH2-])=O)C1CCC1, 219
C=C[C](OC(=O)CC(F)(F)F)C(C)=O: C=C[C-](OC(=O)CC(F)(F)F)C(C)=O, 219
[CH2]C(=O)C(C=C)OC(=O)CC(F)(F)F: C=CC(OC(=O)CC(F)(F)F)C([CH2-])=O, 240
[CH2]C(=O)CC(=O)OC(C=C)P(C)C: C=CC(OC(=O)CC([CH2-])=O)P(C)C, 240
C=CC(OC(=O)[CH]C(C)=O)C1CCC1: C=CC(OC(=O)[CH-]C(C)=O)C1CCC1, 281
C=CC(OC(=O)[CH]C(C)=O)P(C)C: C=CC(OC(=O)[CH-]C(C)=O)P(C)C, 289
C=CC(OC(=O)[CH]C(N)=O)Oc1ccccc1: C=CC(OC(=O)[CH-]C(N)=O)Oc1ccccc1, 294
C=CC(OC(=O)[CH]C(F)F)OC(F)(F)F: C=CC(OC(=O)[CH-]C(F)F)OC(F)(F)F, 295
C=CC(OC(=O)[CH]C(F)(F)F)C(C)=O: C=CC(OC(=O)[CH-]C(F)(F)F)C(C)=O, 302
C=CC(OC(=O)CC([NH])=O)Oc1ccccc1: C=CC(OC(=O)CC([NH-])=O)Oc1ccccc1, 333